# Calculated bond dissociation enthalpy by substituent (isolated molecules, 298.15 K, ±0.5 kcal/mol)

substituent	molecule	product	bond dissociation enthalpy (kcal/mol)
methoxy	COCOC(=O)CC1CO1	COCO[C]=O + [CH2]C1CO1	89.2
H	COC(=O)CC1CO1	CO[C]=O + [CH2]C1CO1	90.7
allyl	C=CCCOC(=O)CC1CO1	C=CCCO[C]=O + [CH2]C1CO1	90.9
ethynyl	C#CCOC(=O)CC1CO1	C#CCO[C]=O + [CH2]C1CO1	91.0
acetamido	CC(=O)NCOC(=O)CC1CO1	CC(=O)NCO[C]=O + [CH2]C1CO1	91.1
trifluoromethoxy	O=C(CC1CO1)OCOC(F)(F)F	O=[C]OCOC(F)(F)F + [CH2]C1CO1	91.4